## Calculated conformers of O=c1cc(C2CC2)cc[nH]1 (gas phase, atoms numbered as in the SMILES, hydrogens last, machine-learned potential, ±0.004 eV)

| conformer | shape | relative energy (eV) |
| --- | --- | --- |
| 1 | C3-C4-C5-C6 145° | 0.000 |
| 2 | C3-C4-C5-C6 -35° | 0.022 |